# Computed enthalpies of isomers (isolated molecules, 298.15 K, from a machine-learned potential, ±1.8 kJ/mol)

## C9H14BNO

| isomer | ΔH relative to the lowest isomer listed (kJ/mol) |
| --- | --- |
| Nc1ccc(CBCCO)cc1 | 61.6 |
| CN(C)CBOc1ccccc1 | 0.0 |
| COc1ccc(CBCN)cc1 | 116.7 |
| COc1ccc(BCCN)cc1 | 98.3 |

## C12H21BN4O4S

| isomer | ΔH relative to the lowest isomer listed (kJ/mol) |
| --- | --- |
| CC[C@@]1(N(B(O)O)S(=O)(=O)c2ccccc2)CNC[C@@H]1NN | 0.0 |
| CC[C@@]1(N(B(O)O)S(=O)(=O)c2ccccc2)CNC[C@H]1NN | 12.8 |